Enthalpies of isomers (calculated, gas phase, 298.15 K):

C16H23N3O2 (±1.3 kJ/mol):

isomer: enthalpy above the lowest of these (kJ/mol)
- O=C(c1nnon1)[C@@H]1CC[C@@H]2CCC[C@@H]3CCCC[C@]32C1: 0
- O=C(c1nnon1)[C@@H]1CC[C@@H]2CCC[C@H]3CCCC[C@]32C1: 26
- O=C(c1nnon1)[C@@H]1CC[C@H]2CCC[C@@H]3CCCC[C@@]32C1: 31
- O=C(c1nnon1)[C@@H]1CC[C@H]2CCC[C@@H]3CCCC[C@]32C1: 49

C12H12N2 (±3 kJ/mol):

- Nc1cc(Cc2ccccc2)ccn1: 0
- NCc1cc(-c2ccccc2)ccn1: 32
- NCc1ccnc(-c2ccccc2)c1: 35
- Cc1cnc(Cc2ccccc2)cn1: 41

C6H11NO2Si (±0.8 kJ/mol):

- CC(=O)C[C@@H]1NC(=O)[C@H]1[SiH3]: 0
- CC(=O)C[C@@H]1NC(=O)[C@@H]1[SiH3]: 3

C5H6OS2 (±1.5 kJ/mol):

- OCc1cscc1S: 0
- O[C@@H](S)c1cccs1: 2
- CSc1ccc(S)o1: 47
- COc1ccc(S)s1: 51
- C[S@@](=O)c1cccs1: 71

C5H7FN2 (±0.8 kJ/mol):

- CN(/C=C/C#N)CF: 0
- CN(/C=C\C#N)CF: 6

C13H19N5O3 (±1.3 kJ/mol):

- O=C(N[C@@H]1CCNC1)c1c(/C=N\O)cncc1NCCO: 0
- O=C(N[C@@H]1CCNC1)c1c(/C=N/O)cncc1NCCO: 1